## Computed reaction enthalpies from bond strengths (isolated molecules, 298.15 K, bond dissociation enthalpies in kcal/mol, machine-learned potential, ±0.6 kcal/mol)

CC(=O)Oc1cc(-c2ccccc2)[nH]n1 + F → CC(=O)Oc1cc(F)[nH]n1 + c1ccccc1: ΔH 21.4 kcal/mol
  broken: C-C in CC(=O)Oc1cc(-c2ccccc2)[nH]n1 125.8, F-H in F 136.3
  formed: C-F in CC(=O)Oc1cc(F)[nH]n1 128.1, C-H in c1ccccc1 112.6